## Reaction enthalpies from bond strengths, calculated (gas phase, 298.15 K, bond dissociation enthalpies in kJ/mol, machine-learned potential, ±2 kJ/mol)

CSc1ccnc(C=O)n1 + water (O) -> CSc1ccnc(O)n1 + formaldehyde (C=O)
Broken: C-C in CSc1ccnc(C=O)n1 384, O-H in water (O) 496
Formed: C-O in CSc1ccnc(O)n1 494, C-H in formaldehyde (C=O) 368
ΔH = 880 - 862 = 18 kJ/mol

CC(C)c1cc(C=O)oc1C(C)C + hydrogen ([H][H]) -> CCc1oc(C=O)cc1C(C)C + methane (C)
Broken: C-C in CC(C)c1cc(C=O)oc1C(C)C 299, H-H in hydrogen ([H][H]) 435
Formed: C-H in CCc1oc(C=O)cc1C(C)C 343, C-H in methane (C) 438
ΔH = 734 - 781 = -47 kJ/mol